Calculated electron affinities of radicals (isolated molecules, 298.15 K, machine-learned potential, ±1.8 kJ/mol):

radical: anion | electron affinity (kJ/mol)
O=CC[CH]C(=O)[SiH3]: O=CC[CH-]C(=O)[SiH3] | 254